Electron affinities of radicals, computed (isolated molecules, 298.15 K, ±2 kJ/mol)

| radical | anion | electron affinity (kJ/mol) |
| --- | --- | --- |
| COC1CCOC[N]1 | COC1CCOC[N-]1 | 148 |
| CC(C[CH]C(N)=O)[N+](=O)[O-] | CC(C[CH-]C(N)=O)[N+](=O)[O-] | 197 |
| CP(C)[CH]C(=O)ON=CC1CC1 | CP(C)[CH-]C(=O)ON=CC1CC1 | 204 |
| Cc1ccc2c(c1)[N]C=C2F | Cc1ccc2c(F)c[n-]c2c1 | 230 |
| O=Cc1cccc([N]CF)c1 | O=Cc1cccc([N-]CF)c1 | 241 |
| CC(CCC([NH])=O)[N+](=O)[O-] | CC(CCC([NH-])=O)[N+](=O)[O-] | 314 |
| CSC[N]C(=O)OCO | CSC[N-]C(=O)OCO | 314 |
| [NH]C(=O)c1cnc(O)nc1 | [NH-]C(=O)c1cnc(O)nc1 | 333 |
| NC(=O)c1cnc([O])nc1 | NC(=O)c1cnc([O-])nc1 | 362 |